## Electron affinities of radicals (calculated, gas phase, 298.15 K, ±0.6 kcal/mol)

| radical | anion | electron affinity (kcal/mol) |
| --- | --- | --- |
| C#CC1CCC(Br)CC1(C([CH2])=O)C(C)C | C#CC1CCC(Br)CC1(C([CH2-])=O)C(C)C | 51.0 |
| [C]#CC1CCC(Br)CC1(C(C)=O)C(C)C | [C-]#CC1CCC(Br)CC1(C(C)=O)C(C)C | 82.0 |